**Calculated reaction energies (isolated molecules, 298.15 K, from a machine-learned potential, ±0.7 kcal/mol)**

reaction                                                                      type                                           heat of reaction (kcal/mol)
C=CCNC(=O)C(CC)CN + O -> C=CCN + CCC(CN)C(=O)O                                hydrolysis of the C(=O)-N bond                 6.6
C=CCNC(=O)C(CC)CN + Br -> CCC(CN)C(=O)NCCCBr                                  addition of hydrogen bromide to the C=C bond   -18.9
C=CCNC(=O)C(CC)CN + C=CC=C -> CCC(CN)C(=O)NCC1CC=CCC1                         Diels-Alder reaction with 1,3-butadiene        -41.3
C=CCNC(=O)C(CC)CN + Br -> CCC(CN)C(=O)NCC(C)Br                                addition of hydrogen bromide to the C=C bond   -21.1
C=CCNC(=O)C(CC)CN + ClCl -> C=CCNC(=O)C(CN)CCCl + Cl                          chlorination of a saturated carbon             -29.8
C=CCNC(=O)C(CC)CN + O -> CCC(CN)C(=O)NCCCO                                    addition of water to the C=C bond              -10.8
C=CCNC(=O)C(CC)CN + C -> C=CCNC(=O)CCN + CCC                                  exchange of groups with methane                3.4
C=CCNC(=O)C(CC)CN + Cl -> CCC(CN)C(=O)NCCCCl                                  addition of hydrogen chloride to the C=C bond  -15.7
C=CCNC(=O)C(CC)CS + O -> CCC(CS)C(=O)NCC(C)O                                  addition of water to the C=C bond              -14.8
C=CCNC(=O)C(CC)CS + C -> C=CCNC=O + CCC(C)CS                                  exchange of groups with methane                8.9
C=CCNC(=O)C(CC)CS + O -> C=CCN + CCC(CS)C(=O)O                                hydrolysis of the C(=O)-N bond                 6.0
C=CCNC(=O)C(CC)CS + ClCl -> C=CCNC(=O)C(Cl)(CC)CS + Cl                        chlorination of a saturated carbon             -32.8
C=CCNC(=O)C(CC)CS + Cl -> CCC(CS)C(=O)NCC(C)Cl                                addition of hydrogen chloride to the C=C bond  -21.5
C=CCNC(=O)C(CC)CS + ClCl -> C=CCNC(=O)C(CS)CCCl + Cl                          chlorination of a saturated carbon             -29.0
C=CCNC(=O)C(CC)CS + BrBr -> CCC(CS)C(=O)NCC(Br)CBr                            addition of bromine to the C=C bond            -32.2
C=CCNC(=O)C(CC)CS + O -> CCC(CS)C(=O)NCCCO                                    addition of water to the C=C bond              -12.3
C=CCNC(=O)C(CO)C[N+](=O)[O-] + Cl -> O=C(NCCCCl)C(CO)C[N+](=O)[O-]            addition of hydrogen chloride to the C=C bond  -11.1
C=CCNC(=O)C(CO)C[N+](=O)[O-] + Cl -> CC(Cl)CNC(=O)C(CO)C[N+](=O)[O-]          addition of hydrogen chloride to the C=C bond  -17.3
C=CCNC(=O)C(CO)C[N+](=O)[O-] + ClCl -> C=CC(Cl)NC(=O)C(CO)C[N+](=O)[O-] + Cl  chlorination of a saturated carbon             -27.6
C=CCNC(=O)C(CO)C[N+](=O)[O-] -> C=CCNC(=O)C(C=O)C[N+](=O)[O-] + [H][H]        loss of hydrogen from the alcohol              20.9
C=CCNC(=O)C(CO)C[N+](=O)[O-] + O -> O=C(NCCCO)C(CO)C[N+](=O)[O-]              addition of water to the C=C bond              -7.3
C=CCNC(=O)C(CO)C[N+](=O)[O-] + C=CC=C -> O=C(NCC1CC=CCC1)C(CO)C[N+](=O)[O-]   Diels-Alder reaction with 1,3-butadiene        -37.6
C=CCNC(=O)C(CO)C[N+](=O)[O-] + Br -> O=C(NCCCBr)C(CO)C[N+](=O)[O-]            addition of hydrogen bromide to the C=C bond   -16.9
C=CCNC(=O)C(CO)C[N+](=O)[O-] + 3 [H][H] -> C=CCNC(=O)C(CN)CO + 2 O            reduction of the nitro group with hydrogen     -104.2